Bond dissociation enthalpy by substituent, calculated (gas phase, 298.15 K, machine-learned potential, ±2 kJ/mol)

| substituent | molecule | product | bond dissociation enthalpy (kJ/mol) |
| --- | --- | --- | --- |
| difluoromethyl | C#CCC(OC)(OC)C(F)F | C#CC[C](OC)C(F)F + C[O] | 369.1 |
| methoxycarbonyl | C#CCC(OC)(OC)C(=O)OC | C#CC[C](OC)C(=O)OC + C[O] | 329.5 |
| 4-cyanophenyl | C#CCC(OC)(OC)c1ccc(C#N)cc1 | C#CC[C](OC)c1ccc(C#N)cc1 + C[O] | 334.5 |
| propargyl | C#CCC(CC#C)(OC)OC | C#CC[C](CC#C)OC + C[O] | 381.5 |
| methyl | C#CCC(C)(OC)OC | C#CC[C](C)OC + C[O] | 378.6 |
| vinyl | C#CCC(C=C)(OC)OC | C#CC[C](C=C)OC + C[O] | 324.8 |
| bromo | C#CCC(Br)(OC)OC | C#CC[C](Br)OC + C[O] | 378.9 |
| H | C#CCC(OC)OC | C#CC[CH]OC + C[O] | 373.3 |

| substituent | molecule | product | bond dissociation enthalpy (kJ/mol) |
| --- | --- | --- | --- |
| fluoro | N#CCSC(=O)CF | N#CCSC(=O)[CH]F + [H] | 388.8 |
| H | CC(=O)SCC#N | [CH2]C(=O)SCC#N + [H] | 407.7 |
| 2-thienyl | N#CCSC(=O)Cc1cccs1 | N#CCSC(=O)[CH]c1cccs1 + [H] | 327.6 |
| trimethylsilyl | C[Si](C)(C)CC(=O)SCC#N | C[Si](C)(C)[CH]C(=O)SCC#N + [H] | 403.3 |
| fluoromethyl | N#CCSC(=O)CCF | N#CCSC(=O)[CH]CF + [H] | 396.2 |
| carboxymethyl | N#CCSC(=O)CCC(=O)O | N#CCSC(=O)[CH]CC(=O)O + [H] | 394.5 |

| substituent | molecule | product | bond dissociation enthalpy (kJ/mol) |
| --- | --- | --- | --- |
| carbamoyl | NC(=O)C(OC(F)(F)F)c1ccccc1 | NC(=O)C(OC(F)(F)F)c1[c]cccc1 + [H] | 474.5 |
| cyano | N#CC(OC(F)(F)F)c1ccccc1 | N#CC(OC(F)(F)F)c1[c]cccc1 + [H] | 475.3 |
| H | FC(F)(F)OCc1ccccc1 | FC(F)(F)OCc1[c]cccc1 + [H] | 473.7 |
| formyl | O=CC(OC(F)(F)F)c1ccccc1 | O=CC(OC(F)(F)F)c1[c]cccc1 + [H] | 475.5 |
| dimethylamino | CN(C)C(OC(F)(F)F)c1ccccc1 | CN(C)C(OC(F)(F)F)c1[c]cccc1 + [H] | 473.9 |
| acetyl | CC(=O)C(OC(F)(F)F)c1ccccc1 | CC(=O)C(OC(F)(F)F)c1[c]cccc1 + [H] | 475.7 |